## Enthalpies of homolysis of CC(=O)OC1COC(O)C1, computed (isolated molecules, 298.15 K, from a machine-learned potential, ±2 kJ/mol)

| bond | radicals formed | enthalpy of homolysis (kJ/mol) |
| --- | --- | --- |
| C-C | [CH3] + O=[C]OC1COC(O)C1 | 395.0 |
| C-O | C[C]=O + [O]C1COC(O)C1 | 418.1 |
| C-O | CC([O])=O + OC1C[CH]CO1 | 370.0 |
| C-O | CC(=O)OC1C[CH]OC1 + [OH] | 413.5 |
| C-H | [CH2]C(=O)OC1COC(O)C1 + [H] | 412.3 |
| C-H | CC(=O)O[C]1COC(O)C1 + [H] | 415.7 |
| C-H | CC(=O)OC1[CH]OC(O)C1 + [H] | 392.6 |
| C-H | CC(=O)OC1CO[C](O)C1 + [H] | 403.7 |
| O-H | CC(=O)OC1COC([O])C1 + [H] | 446.2 |
| C-H | CC(=O)OC1[CH]C(O)OC1 + [H] | 424.6 |